# Electron affinities of radicals (computed, gas phase, 298.15 K, ±1.8 kJ/mol)

radical,anion,electron affinity (kJ/mol)
[C]#CC(Cl)CBr,[C-]#CC(Cl)CBr,356.7
[C]#CCC(C)Cl,[C-]#CCC(C)Cl,311.3
[C]#CCC(Cl)CC,[C-]#CCC(Cl)CC,311.8
[C]#CCC(Cl)P(C)C,[C-]#CCC(Cl)P(C)C,319.5
[C]#CCC(F)Cl,[C-]#CCC(F)Cl,318.9